## Computed enthalpies of isomers (isolated molecules, 298.15 K)

### C13H21NO3S (±0.03 eV)

isomer: ΔH relative to the lowest isomer listed (eV)
- COC(=O)[C@@H]1CC[C@@]23CCC[C@H]2O[C@H](N)[C@H]3SC1: 1.427
- CC(=O)N[C@@]12CSCC[C@@H]1CC[C@H](O)[C@@H]2C(C)=O: 0.000
- CO[C@@H]1CCC[C@@]23OCSC[C@@H]2CC[C@@]13C(N)=O: 0.914
- CO[C@@H]1CCCO[C@@H]1C/N=C/[C@H]1O[C@@H]2C[C@@H]2CS1: 3.846

### C5H13OPS (±0.008 eV)

- CC(C)C[P@@H][S@](C)=O: 0.000
- CC(C)C[P@@H][S@@](C)=O: 0.006

### C5H6BrNO3 (±0.009 eV)

- C=C[C@@H](Br)O/C=C\[N+](=O)[O-]: 0.126
- C=C[C@@H](Br)O/C=C/[N+](=O)[O-]: 0.000

### C18H23NO (±0.013 eV)

- C(=N/[C@@H]1C[C@@H]2OCC[C@H]3CCCC[C@@]321)/c1ccccc1: 1.427
- C(=N/[C@@H]1C[C@H]2OCC[C@@H]3CCCC[C@]312)/c1ccccc1: 0.000
- C(=N/[C@@H]1C[C@@H]2OCC[C@@H]3CCCC[C@@]321)/c1ccccc1: 0.421